Geometry (calculated, isolated molecules, Å, at the energy minimum)

COc1ccc(CN(C)/C=C/Br)cc1, C11H14BrNO

Rotational constants (GHz): 0.804, 0.210, 0.177

28
C11H14BrNO
H 3.550 -0.433 1.511
N 1.994 0.942 1.439
H 2.213 -0.923 0.448
H 0.728 2.545 1.122
H -4.015 -2.238 -2.995
H -2.726 -0.591 -0.098
C 0.509 0.785 -1.681
H 0.697 1.346 3.011
C 1.237 1.790 0.521
H -0.171 -0.140 -3.505
H -4.189 -0.921 -1.815
C 1.334 0.575 2.595
H 1.952 2.305 -0.121
C 1.455 -0.597 3.233
C -1.543 -0.453 -1.899
H -1.159 0.704 1.254
O -2.344 -1.160 -2.738
H 2.041 -1.435 2.901
C -0.928 0.528 0.211
C 0.246 1.037 -0.333
C -1.824 -0.214 -0.556
C 2.806 -0.071 0.803
C -3.527 -1.706 -2.186
Br 0.598 -0.869 4.892
H 1.416 1.173 -2.129
H -3.300 -2.401 -1.376
C -0.371 0.053 -2.461
H 3.320 0.372 -0.047

C#CNS(=O)(=O)c1nc2c(OC(C)(C)C)cnnc2o1, C11H12N4O4S

Rotational constants (GHz): 0.489, 0.220, 0.185

32
C11H12N4O4S
H 0.142 2.247 1.804
H -0.191 2.929 -1.923
N 3.050 -3.373 -0.416
C 3.699 -2.392 1.855
C -0.960 2.285 -0.040
C 3.399 -2.871 0.794
H -1.038 4.428 -0.095
H 0.974 3.035 0.460
C 0.860 -1.893 -0.778
C -2.867 -0.715 1.062
H -1.818 3.714 1.325
C -1.787 -0.006 0.475
H 3.993 -1.980 2.787
H -3.691 -0.135 1.452
O 0.066 -2.891 -0.326
O -1.929 1.314 0.479
H -2.618 3.644 -0.252
C -1.015 -2.219 0.193
C -0.785 -0.847 0.007
C 0.342 2.191 0.734
H 0.889 1.280 0.511
C -1.656 3.602 0.255
C -0.789 2.104 -1.538
N -2.016 -2.845 0.740
H -0.276 1.180 -1.784
H 2.730 -4.331 -0.463
N -2.983 -2.026 1.191
N 0.453 -0.685 -0.625
H -1.761 2.128 -2.029
O 3.164 -1.228 -1.677
S 2.377 -2.393 -1.551
O 2.041 -3.249 -2.629

CCOC(=O)c1cc(N)cc2nnc(OC)nc12, C11H12N4O3

Rotational constants (GHz): 0.474, 0.394, 0.223

30
C11H12N4O3
H -1.633 2.131 -3.515
H -0.716 0.747 -5.351
H -0.311 -3.085 2.549
H 1.288 -0.972 -2.910
H -0.970 0.513 3.209
H 0.498 -1.762 3.396
C -0.381 0.851 -0.598
C 1.477 -2.386 1.588
H 1.658 -3.282 0.997
C 1.313 -1.080 -0.343
O 2.379 -1.505 -0.721
C -1.028 1.492 -2.886
N -0.478 1.076 0.735
H 1.178 -3.392 3.449
C -1.127 1.645 -1.490
H 2.442 -1.942 1.828
H 0.356 -0.498 -5.063
C 0.485 -0.133 -1.148
O 0.725 -1.450 0.794
H -1.012 1.953 4.268
C -0.730 1.571 3.294
N -1.984 2.603 -1.018
C 0.658 -2.671 2.820
O -1.490 2.334 2.358
C 0.594 -0.241 -2.514
N 0.035 0.410 -4.774
C -0.164 0.557 -3.406
H 0.336 1.704 3.120
C -1.310 2.018 1.078
N -2.089 2.791 0.253

CC1(/C=C\c2ccccc2)CCCCC1, C15H20

Rotational constants (GHz): 1.122, 0.404, 0.361

35
C15H20
C -3.592 1.011 -0.623
H -1.551 -2.190 -1.304
H -5.149 -0.304 0.053
H 3.033 -0.670 1.355
H 3.775 1.641 0.837
C -2.119 -1.293 -1.103
H 3.440 -0.516 -0.348
H 0.368 -2.656 -0.144
C 1.778 1.768 1.659
H 2.504 1.797 -0.363
H 1.870 -0.083 -1.966
H -0.131 0.429 -2.947
C 0.355 -0.243 1.149
H 1.728 -2.629 0.984
H 0.010 1.757 0.436
H 1.785 2.855 1.750
H -0.656 -0.591 0.944
C -0.177 0.064 -1.925
H 0.669 -0.722 2.083
H 2.095 1.365 2.626
H 2.023 -2.608 -0.759
H -4.161 1.912 -0.440
C 1.324 -0.716 0.055
C -1.543 -0.048 -1.365
C -4.148 -0.233 -0.346
C 0.371 1.269 1.344
C 2.764 1.319 0.586
H -1.876 2.071 -1.353
C 2.727 -0.196 0.417
C 1.362 -2.246 0.030
C 0.993 -0.218 -1.338
H -0.317 1.543 2.145
C -3.410 -1.385 -0.594
C -2.304 1.101 -1.138
H -3.840 -2.357 -0.395

C=C[C@@H](CF)S/C=C/C#N, C7H8FNS

Rotational constants (GHz): 1.791, 0.558, 0.517

18
C7H8FNS
H 1.014 -2.503 1.779
H -0.269 -2.416 0.458
C 1.031 -0.452 -1.041
C -1.896 2.560 1.859
S 0.892 1.353 -0.792
H -0.433 -0.365 -2.612
C -0.992 2.530 0.757
F -0.072 -2.273 -2.093
C 0.671 -2.061 0.855
C 1.408 -1.144 0.231
H -0.886 3.437 0.179
C -0.300 1.416 0.468
N -2.638 2.594 2.749
H -0.424 0.518 1.062
C -0.231 -0.949 -1.716
H 1.858 -0.523 -1.752
H 2.355 -0.834 0.657
H -1.089 -0.888 -1.046

CO[C@@]1(NN)CCC[C@@H](NN)O1, C6H16N4O2

Rotational constants (GHz): 1.153, 0.861, 0.647

28
C6H16N4O2
H -1.186 -2.108 -1.283
O 0.331 -0.038 -0.607
C -0.611 0.873 -0.054
H 0.510 3.381 0.113
C -2.094 -1.130 0.416
H -2.304 0.322 -1.166
N 1.396 -2.099 -0.583
H 3.369 -2.136 -0.382
H 0.554 -1.245 1.064
H 1.224 -2.187 -1.580
N -0.286 1.226 1.318
H 1.605 0.543 1.123
C 0.504 2.831 -0.829
C 0.335 -1.342 -0.003
H -1.973 -1.142 1.504
H -0.805 0.640 1.953
H 2.818 -0.737 -1.044
H 0.400 3.536 -1.649
N 2.639 -1.440 -0.336
O -0.618 1.973 -0.905
H -2.687 0.964 0.428
H -3.082 -1.542 0.215
N 1.080 1.176 1.721
H 1.438 2.280 -0.946
C -1.010 -2.001 -0.210
H 1.471 2.098 1.601
H -0.997 -2.995 0.236
C -2.018 0.297 -0.115